# Computed heats of reaction (gas phase, 298.15 K, from a machine-learned potential, ±0.7 kcal/mol)

reaction	type	reaction enthalpy (kcal/mol)
c1coc(C2=NNCC2)c1 + nitric acid, O[N+](=O)[O-] → O=[N+]([O-])c1coc(C2=NNCC2)c1 + water, O	nitration of the aromatic ring with nitric acid	-27.0
c1csc(C2=NNCC2)c1 + chlorine, ClCl → ClC1CC(c2cccs2)=NN1 + hydrogen chloride, Cl	chlorination of a saturated carbon	-33.9